Proton affinities, computed (isolated molecules, 298.15 K, from a machine-learned potential, ±2 kJ/mol)

**CC(=O)c1ccc(S(C)(=O)=O)cc1**

| ion formed | atom | proton affinity (kJ/mol) |
| --- | --- | --- |
| CC(=[OH+])c1ccc(S(C)(=O)=O)cc1 | O | 826.2 |
| CC(=O)c1ccc(S(C)(=O)=[OH+])cc1 | O | 817.0 |

**CC(=O)c1ccc(S)cc1**

| ion formed | atom | proton affinity (kJ/mol) |
| --- | --- | --- |
| CC(=[OH+])c1ccc(S)cc1 | O | 874.9 |
| CC(=O)c1ccc([SH2+])cc1 | S | 772.7 |

**CC(C)(C)c1ccc(C(N)=O)cc1**

| ion formed | atom | proton affinity (kJ/mol) |
| --- | --- | --- |
| CC(C)(C)c1ccc(C(N)=[OH+])cc1 | O | 907.0 |